Bond strengths, computed (isolated molecules, 298.15 K, machine-learned potential, ±0.02 eV)

NCc1nc2ccc([N+](=O)[O-])cc2[nH]1:

| bond | radicals formed | bond dissociation enthalpy (eV) |
| --- | --- | --- |
| C-H | NCc1nc2ccc([N+](=O)[O-])[c]c2[nH]1 + [H] | 5.033 |
| C-H | NCc1nc2c[c]c([N+](=O)[O-])cc2[nH]1 + [H] | 5.011 |
| C-H | NCc1nc2[c]cc([N+](=O)[O-])cc2[nH]1 + [H] | 4.993 |
| C-C | [CH2]N + O=[N+]([O-])c1ccc2n[c][nH]c2c1 | 4.544 |
| N-H | NCC1=Nc2ccc([N+](=O)[O-])cc2[N]1 + [H] | 4.488 |
| N-H | [NH]Cc1nc2ccc([N+](=O)[O-])cc2[nH]1 + [H] | 4.345 |
| C-H | N[CH]c1nc2ccc([N+](=O)[O-])cc2[nH]1 + [H] | 3.468 |
| C-N | [NH2] + [CH2]c1nc2ccc([N+](=O)[O-])cc2[nH]1 | 3.317 |
| C-N | NCc1nc2cc[c]cc2[nH]1 + O=[N+][O-] | 3.270 |

NCc1nc2ccccc2[nH]1:

| bond | radicals formed | bond dissociation enthalpy (eV) |
| --- | --- | --- |
| C-H | NCc1nc2[c]cccc2[nH]1 + [H] | 4.957 |
| C-H | NCc1nc2ccc[c]c2[nH]1 + [H] | 4.915 |
| C-H | NCc1nc2cc[c]cc2[nH]1 + [H] | 4.902 |
| C-H | NCc1nc2c[c]ccc2[nH]1 + [H] | 4.898 |
| C-C | [CH2]N + [c]1nc2ccccc2[nH]1 | 4.481 |
| N-H | NCC1=Nc2ccccc2[N]1 + [H] | 4.334 |
| N-H | [NH]Cc1nc2ccccc2[nH]1 + [H] | 4.334 |
| C-H | N[CH]c1nc2ccccc2[nH]1 + [H] | 3.495 |
| C-N | [NH2] + [CH2]c1nc2ccccc2[nH]1 | 3.281 |

Nc1ccc2nc(C(=O)O)[nH]c2c1:

| bond | radicals formed | bond dissociation enthalpy (eV) |
| --- | --- | --- |
| C-H | Nc1[c]c2[nH]c(C(=O)O)nc2cc1 + [H] | 4.985 |
| C-H | Nc1c[c]c2nc(C(=O)O)[nH]c2c1 + [H] | 4.976 |
| O-H | Nc1ccc2nc(C([O])=O)[nH]c2c1 + [H] | 4.945 |
| C-H | Nc1[c]cc2nc(C(=O)O)[nH]c2c1 + [H] | 4.933 |
| C-O | Nc1ccc2nc([C]=O)[nH]c2c1 + [OH] | 4.886 |
| C-C | Nc1ccc2n[c][nH]c2c1 + O=[C]O | 4.870 |
| C-N | [NH2] + O=C(O)c1nc2cc[c]cc2[nH]1 | 4.531 |
| N-H | Nc1ccc2c(c1)[N]C(C(=O)O)=N2 + [H] | 4.178 |
| N-H | [NH]c1ccc2nc(C(=O)O)[nH]c2c1 + [H] | 3.911 |

Nc1ccc2nc(CO)[nH]c2c1:

| bond | radicals formed | bond dissociation enthalpy (eV) |
| --- | --- | --- |
| C-H | Nc1c[c]c2nc(CO)[nH]c2c1 + [H] | 4.957 |
| C-H | Nc1[c]c2[nH]c(CO)nc2cc1 + [H] | 4.953 |
| C-H | Nc1[c]cc2nc(CO)[nH]c2c1 + [H] | 4.923 |
| C-C | Nc1ccc2n[c][nH]c2c1 + [CH2]O | 4.580 |
| O-H | Nc1ccc2nc(C[O])[nH]c2c1 + [H] | 4.546 |
| C-N | [NH2] + OCc1nc2cc[c]cc2[nH]1 | 4.481 |
| N-H | Nc1ccc2c(c1)[N]C(CO)=N2 + [H] | 3.900 |
| N-H | [NH]c1ccc2nc(CO)[nH]c2c1 + [H] | 3.825 |
| C-O | [CH2]c1nc2ccc(N)cc2[nH]1 + [OH] | 3.512 |
| C-H | Nc1ccc2nc([CH]O)[nH]c2c1 + [H] | 3.509 |

Nc1ccc2nc(Cc3ccccc3)[nH]c2c1:

| bond | radicals formed | bond dissociation enthalpy (eV) |
| --- | --- | --- |
| C-H | Nc1c[c]c2nc(Cc3ccccc3)[nH]c2c1 + [H] | 4.954 |
| C-H | Nc1[c]c2[nH]c(Cc3ccccc3)nc2cc1 + [H] | 4.949 |
| C-H | Nc1[c]cc2nc(Cc3ccccc3)[nH]c2c1 + [H] | 4.920 |
| C-H | Nc1ccc2nc(Cc3cc[c]cc3)[nH]c2c1 + [H] | 4.897 |
| C-H | Nc1ccc2nc(Cc3[c]cccc3)[nH]c2c1 + [H] | 4.884 |
| C-H | Nc1ccc2nc(Cc3c[c]ccc3)[nH]c2c1 + [H] | 4.883 |
| C-N | [NH2] + [c]1ccc2nc(Cc3ccccc3)[nH]c2c1 | 4.472 |
| C-C | Nc1ccc2n[c][nH]c2c1 + [CH2]c1ccccc1 | 4.232 |
| N-H | Nc1ccc2c(c1)[N]C(Cc1ccccc1)=N2 + [H] | 3.940 |
| C-C | [CH2]c1nc2ccc(N)cc2[nH]1 + [c]1ccccc1 | 3.930 |
| N-H | [NH]c1ccc2nc(Cc3ccccc3)[nH]c2c1 + [H] | 3.807 |
| C-H | Nc1ccc2nc([CH]c3ccccc3)[nH]c2c1 + [H] | 3.555 |

Nc1ccc2nc(O)[nH]c2c1:

| bond | radicals formed | bond dissociation enthalpy (eV) |
| --- | --- | --- |
| C-O | Nc1ccc2n[c][nH]c2c1 + [OH] | 5.212 |
| C-H | Nc1c[c]c2nc(O)[nH]c2c1 + [H] | 4.958 |
| C-H | Nc1[c]c2[nH]c(O)nc2cc1 + [H] | 4.956 |
| C-H | Nc1[c]cc2nc(O)[nH]c2c1 + [H] | 4.924 |
| C-N | [NH2] + Oc1nc2cc[c]cc2[nH]1 | 4.464 |
| N-H | [NH]c1ccc2nc(O)[nH]c2c1 + [H] | 3.795 |
| N-H | Nc1ccc2c(c1)[N]C(O)=N2 + [H] | 3.738 |
| O-H | Nc1ccc2nc([O])[nH]c2c1 + [H] | 3.268 |

Nc1ccc2nc(S)[nH]c2c1:

| bond | radicals formed | bond dissociation enthalpy (eV) |
| --- | --- | --- |
| C-H | Nc1c[c]c2nc(S)[nH]c2c1 + [H] | 4.963 |
| C-H | Nc1[c]c2[nH]c(S)nc2cc1 + [H] | 4.957 |
| C-H | Nc1[c]cc2nc(S)[nH]c2c1 + [H] | 4.925 |
| C-N | [NH2] + Sc1nc2cc[c]cc2[nH]1 | 4.479 |
| C-S | Nc1ccc2n[c][nH]c2c1 + [SH] | 3.971 |
| N-H | [NH]c1ccc2nc(S)[nH]c2c1 + [H] | 3.815 |
| N-H | Nc1ccc2c(c1)[N]C(S)=N2 + [H] | 3.735 |
| S-H | Nc1ccc2nc([S])[nH]c2c1 + [H] | 3.259 |

Nc1ccc2nc[nH]c2c1:

| bond | radicals formed | bond dissociation enthalpy (eV) |
| --- | --- | --- |
| C-H | Nc1ccc2n[c][nH]c2c1 + [H] | 5.017 |
| C-H | Nc1c[c]c2nc[nH]c2c1 + [H] | 4.959 |
| C-H | Nc1[c]c2[nH]cnc2cc1 + [H] | 4.949 |
| C-H | Nc1[c]cc2nc[nH]c2c1 + [H] | 4.922 |
| C-N | [NH2] + [c]1ccc2nc[nH]c2c1 | 4.481 |
| N-H | Nc1ccc2c(c1)[N]C=N2 + [H] | 3.953 |
| N-H | [NH]c1ccc2nc[nH]c2c1 + [H] | 3.834 |